Conformers, computed (isolated molecules, atoms numbered as in the SMILES, hydrogens last, ±0.4 kJ/mol)

**CC(=O)N[C@@H]1OC[C@@H](S[C@@H]2CCO[C@H](F)N2)[C@H]1[N+](=O)[O-]**

conformer: shape | energy above the lowest (kJ/mol)
1: C1-C2-N4-C5 -169°; C2-N4-C5-O6 68°; C7-C8-S9-C10 -166°; C8-S9-C10-C11 -171°; C8-C17-N18-O19 76°; S9 on C10 equatorial; F15 on C14 equatorial | 0.0
2: C1-C2-N4-C5 -175°; C2-N4-C5-O6 63°; C7-C8-S9-C10 -145°; C8-S9-C10-C11 -176°; C8-C17-N18-O19 126°; S9 on C10 equatorial; F15 on C14 equatorial | 1.7
3: C1-C2-N4-C5 -18°; C2-N4-C5-O6 -84°; C7-C8-S9-C10 -167°; C8-S9-C10-C11 -177°; C8-C17-N18-O19 76°; S9 on C10 equatorial; F15 on C14 equatorial | 12.1
4: C1-C2-N4-C5 -176°; C2-N4-C5-O6 63°; C7-C8-S9-C10 39°; C8-S9-C10-C11 -162°; C8-C17-N18-O19 123° | 13.2
5: C1-C2-N4-C5 170°; C2-N4-C5-O6 -168°; C7-C8-S9-C10 -156°; C8-S9-C10-C11 -76°; C8-C17-N18-O19 -105°; S9 on C10 axial; F15 on C14 axial | 16.5

**CC(=O)N[C@@H]1OC[C@@H](S[C@H]2CCO[C@H](F)N2)[C@@H]1[N+](=O)[O-]**

1: C1-C2-N4-C5 -179°; C2-N4-C5-O6 -164°; C7-C8-S9-C10 -73°; C8-S9-C10-C11 174°; C8-C17-N18-O19 -33°; S9 on C10 equatorial; F15 on C14 axial | 0.0
2: C1-C2-N4-C5 -11°; C2-N4-C5-O6 -72°; C7-C8-S9-C10 -96°; C8-S9-C10-C11 -70°; C8-C17-N18-O19 153°; S9 on C10 equatorial; F15 on C14 axial | 1.1
3: C1-C2-N4-C5 -174°; C2-N4-C5-O6 -159°; C7-C8-S9-C10 88°; C8-S9-C10-C11 -175°; C8-C17-N18-O19 144°; S9 on C10 axial; F15 on C14 equatorial | 10.5
4: C1-C2-N4-C5 -176°; C2-N4-C5-O6 -164°; C7-C8-S9-C10 -74°; C8-S9-C10-C11 179°; C8-C17-N18-O19 151°; S9 on C10 axial; F15 on C14 equatorial | 12.9
5: C1-C2-N4-C5 -176°; C2-N4-C5-O6 57°; C7-C8-S9-C10 -179°; C8-S9-C10-C11 153°; C8-C17-N18-O19 0°; S9 on C10 equatorial; F15 on C14 axial | 13.0

**CC(=O)N[C@@]12CC[C@@H](C(N)=O)CC[C@]1(CSc1ccccc1)C2**

1: C1-C2-N4-C5 -175°; C2-N4-C5-C6 73°; C7-C8-C9-N10 -120°; C8-C9-N10-H33 -2°; C13-C14-C15-S16 54° | 0.0
2: C1-C2-N4-C5 -172°; C2-N4-C5-C6 74°; C7-C8-C9-N10 -120°; C8-C9-N10-H33 0°; C13-C14-C15-S16 -60° | 14.3
3: C1-C2-N4-C5 172°; C2-N4-C5-C6 -85°; C7-C8-C9-N10 -149°; C8-C9-N10-H33 -11°; C13-C14-C15-S16 -63° | 16.5
4: C1-C2-N4-C5 174°; C2-N4-C5-C6 -87°; C7-C8-C9-N10 -142°; C8-C9-N10-H33 -172°; C13-C14-C15-S16 -75° | 17.6
5: C1-C2-N4-C5 -178°; C2-N4-C5-C6 77°; C7-C8-C9-N10 109°; C8-C9-N10-H33 175°; C13-C14-C15-S16 -60° | 21.4